Bond dissociation enthalpies of N#Cc1ccc(CC(N)C#N)cc1, computed (isolated molecules, 298.15 K, from a machine-learned potential, ±0.6 kcal/mol)

bond	radicals formed	bond dissociation enthalpy (kcal/mol)
C-C	[C]#N + N#CC(N)Cc1cc[c]cc1	133.6
C-H	N#Cc1[c]cc(CC(N)C#N)cc1 + hydrogen atom, [H]	114.7
C-H	N#Cc1c[c]c(CC(N)C#N)cc1 + hydrogen atom, [H]	113.9
C-C	N#Cc1ccc(C[CH]N)cc1 + [C]#N	111.7
C-C	N#Cc1cc[c]cc1 + [CH2]C(N)C#N	105.4
N-H	N#Cc1ccc(CC([NH])C#N)cc1 + hydrogen atom, [H]	103.8
C-H	N#Cc1ccc([CH]C(N)C#N)cc1 + hydrogen atom, [H]	91.1
C-H	N#C[C](N)Cc1ccc(C#N)cc1 + hydrogen atom, [H]	83.5
C-N	N#C[CH]Cc1ccc(C#N)cc1 + amino radical, [NH2]	79.7
C-C	[CH2]c1ccc(C#N)cc1 + N#C[CH]N	61.8